## Electron affinities of radicals, calculated (gas phase, 298.15 K, ±0.02 eV)

radical: anion; electron affinity (eV)
CO[C]1CC(NC(C)=O)CCC1=O: CO[C-]1CC(NC(C)=O)CCC1=O; 1.729
[CH2]C(=O)NC1CCC(=O)C(OC)C1: [CH2-]C(=O)NC1CCC(=O)C(OC)C1; 1.801
COC1CC(NC(C)=O)C[CH]C1=O: COC1CC(NC(C)=O)C[CH-]C1=O; 2.108
C=CC([N]C=CCOC)c1ccc([N+](=O)[O-])cc1: C=CC([N-]C=CCOC)c1ccc([N+](=O)[O-])cc1; 2.168
FC(F)(F)Oc1cc[nH]c1[S]: FC(F)(F)Oc1cc[nH]c1[S-]; 2.299
[CH2]C(=O)c1cc(C=O)c(OC)cc1SC1(N(C)C)CCCCN1: [CH2-]C(=O)c1cc(C=O)c(OC)cc1SC1(N(C)C)CCCCN1; 2.473
[CH2]S(=O)(=O)C[SiH2]C(C)=O: [CH2-]S(=O)(=O)C[SiH2]C(C)=O; 2.545
FC(F)(F)OC1=C(S)[N]C=C1: FC(F)(F)Oc1cc[n-]c1S; 2.607
[O]Cn1cccc1: [O-]Cn1cccc1; 2.633
Fc1ccn(C=NC2=NC(C=CN3CCCCCCC3)=N[N]2)n1: Fc1ccn(C=Nc2nc(C=CN3CCCCCCC3)n[n-]2)n1; 2.723
COC(=O)C=C(C)[O]: COC(=O)C=C(C)[O-]; 2.755
[CH2]C(=O)[SiH2]CS(C)(=O)=O: [CH2-]C(=O)[SiH2]CS(C)(=O)=O; 2.825
[C]#CCCCC(C)C: [C-]#CCCCC(C)C; 2.925
CC(=O)[SiH2][CH]S(C)(=O)=O: CC(=O)[SiH2][CH-]S(C)(=O)=O; 2.946
COC1CC([N]C(C)=O)CCC1=O: COC1CC([N-]C(C)=O)CCC1=O; 3.036
O=C[CH]C(=O)Nc1cccc(C=O)c1: O=C[CH-]C(=O)Nc1cccc(C=O)c1; 3.444
O=CCC(=O)[N]c1cccc(C=O)c1: O=CCC(=O)[N-]c1cccc(C=O)c1; 3.444